## Reaction enthalpies from bond strengths (computed, isolated molecules, 298.15 K, bond dissociation enthalpies in kJ/mol, from a machine-learned potential, ±2 kJ/mol)

O=C(O)CNC(=O)OCCO + N (ammonia) -> NCCOC(=O)NCC(=O)O + O (water)
Broken: C-O in O=C(O)CNC(=O)OCCO 403.9, N-H in N (ammonia) 448.6
Formed: C-N in NCCOC(=O)NCC(=O)O 363.9, O-H in O (water) 496.4
ΔH = 852.5 - 860.3 = -7.8 kJ/mol

CC(=O)c1c[nH]c(C(C)(C)C)n1 + [H][H] (hydrogen) -> CC(=O)c1c[nH]c(C(C)C)n1 + C (methane)
Broken: C-C in CC(=O)c1c[nH]c(C(C)(C)C)n1 333.8, H-H in [H][H] (hydrogen) 435.4
Formed: C-H in CC(=O)c1c[nH]c(C(C)C)n1 374.5, C-H in C (methane) 438.0
ΔH = 769.2 - 812.5 = -43.3 kJ/mol

C#CCOC(=O)C(N)OC + [H][H] (hydrogen) -> C#CCOC=O + COCN
Broken: C-C in C#CCOC(=O)C(N)OC 362.2, H-H in [H][H] (hydrogen) 435.4
Formed: C-H in C#CCOC=O 416.2, C-H in COCN 396.7
ΔH = 797.6 - 812.9 = -15.3 kJ/mol